Reaction thermochemistry (computed, isolated molecules, 298.15 K, ±0.03 eV):

reaction,heat of reaction (eV)
C=Cc1cncc(OC)c1 + Br (hydrogen bromide) = COc1cncc(C(C)Br)c1,-0.711
C=Cc1cncc(OC)c1 + O[N+](=O)[O-] (nitric acid) = C=Cc1cnc([N+](=O)[O-])c(OC)c1 + O (water),-1.081
C=Cc1cncc(OC)c1 + Cl (hydrogen chloride) = COc1cncc(CCCl)c1,-0.546
C=Cc1cncc(OC)c1 + O (water) = COc1cncc(C(C)O)c1,-0.431